**Calculated acidities of NC(=O)c1cccc(C=CCBr)c1 (gas phase, 298.15 K, from a machine-learned potential, ±0.6 kcal/mol)**

| ion formed | atom | deprotonation enthalpy (kcal/mol) |
| --- | --- | --- |
| [NH-]C(=O)c1cccc(C=CCBr)c1 | N | 349.7 |